Computed vibrations (gas phase, harmonic):

C=C[C@@H](Br)OC/C=C/c1ccc(Cl)cc1, C12H12BrClO

Vibrational wavenumbers, cm⁻¹: 17, 22, 31, 61, 88, 99, 152, 184, 192, 222, 268, 286, 303, 337, 385, 413, 415, 462, 492, 518, 559, 631, 642, 694, 722, 727, 821, 837, 841, 870, 940, 956, 964, 982, 987, 998, 1010, 1023, 1033, 1086, 1118, 1123, 1130, 1155, 1199, 1231, 1245, 1276, 1305, 1319, 1325, 1329, 1362, 1394, 1418, 1438, 1452, 1503, 1531, 1614, 1644, 1689, 1704, 3054, 3089, 3120, 3140, 3161, 3165, 3183, 3194, 3194, 3214, 3215, 3262
Zero-point energy: 548.9 kJ/mol
Entropy at 298.15 K (vibrations below 60 cm^-1 counted as 60): 528.7 J/(mol K)
Rotational constants (GHz): 0.900, 0.131, 0.124

C=C[C@@H](Br)OC/C=C\c1ccncc1, C11H12BrNO

Vibrational wavenumbers, cm⁻¹: 22, 30, 49, 74, 102, 123, 166, 189, 232, 254, 312, 342, 388, 391, 450, 460, 468, 555, 627, 664, 681, 722, 750, 774, 819, 864, 898, 942, 950, 986, 1000, 1002, 1005, 1006, 1011, 1026, 1091, 1093, 1115, 1129, 1199, 1220, 1232, 1240, 1244, 1272, 1295, 1310, 1343, 1364, 1406, 1440, 1454, 1474, 1524, 1531, 1596, 1645, 1695, 1700, 3024, 3078, 3088, 3150, 3154, 3171, 3176, 3181, 3190, 3191, 3212, 3247
Zero-point energy: 543.2 kJ/mol
Entropy at 298.15 K (vibrations below 60 cm^-1 counted as 60): 497.4 J/(mol K)
Rotational constants (GHz): 0.913, 0.284, 0.234

C=C[C@@H](C#CC)OC/C=C/CC(=O)O, C11H14O3

Vibrational wavenumbers, cm⁻¹: 17, 30, 52, 65, 82, 91, 107, 110, 119, 139, 192, 258, 268, 307, 320, 358, 392, 412, 468, 521, 534, 550, 592, 630, 656, 661, 793, 847, 900, 926, 932, 958, 968, 984, 999, 1023, 1060, 1064, 1072, 1086, 1115, 1146, 1169, 1185, 1225, 1284, 1301, 1316, 1326, 1337, 1341, 1369, 1402, 1422, 1428, 1444, 1456, 1492, 1498, 1500, 1690, 1732, 1814, 2314, 3030, 3034, 3048, 3058, 3084, 3102, 3121, 3133, 3148, 3149, 3165, 3167, 3244, 3772
Zero-point energy: 598.7 kJ/mol
Entropy at 298.15 K (vibrations below 60 cm^-1 counted as 60): 540.1 J/(mol K)
Rotational constants (GHz): 1.121, 0.345, 0.285